Geometry and vibrations (computed, gas phase, Å, at the energy minimum)

N#Cc1ccc(Oc2ccccc2)[nH]1, C11H8N2O

Frequencies (harmonic, cm-1): 16, 39, 75, 142, 146, 216, 300, 332, 403, 417, 469, 483, 506, 556, 567, 570, 618, 643, 679, 701, 754, 764, 801, 837, 841, 874, 910, 982, 992, 1001, 1017, 1028, 1045, 1059, 1101, 1171, 1185, 1200, 1243, 1260, 1318, 1327, 1356, 1429, 1474, 1493, 1521, 1531, 1625, 1643, 1654, 2276, 3188, 3195, 3204, 3211, 3216, 3265, 3279, 3669
Zero-point energy: 104.1 kcal/mol
Entropy at 298.15 K (vibrations below 60 cm^-1 counted as 60): 442.0 J/(mol K)
Rotational constants (GHz): 1.821, 0.348, 0.329

22
C11H8N2O
C -1.921 1.389 1.217
C -0.835 0.715 0.673
H 0.337 -1.086 0.642
O -0.111 1.421 -0.277
H -0.197 -0.140 -2.405
C 1.993 -1.316 -3.556
H 2.725 1.303 0.234
H -3.542 1.278 2.604
H -1.060 -2.200 2.346
C 2.262 0.782 -0.584
H -2.138 2.393 0.883
C 1.905 -0.487 -2.413
C 2.888 -0.024 -1.566
C -0.514 -0.575 1.068
H -3.001 -1.028 3.335
H 3.937 -0.245 -1.656
N 0.698 0.013 -1.976
N 2.053 -1.996 -4.494
C 0.920 0.779 -0.874
C -2.394 -0.538 2.589
C -1.305 -1.196 2.033
C -2.698 0.757 2.177

NC(=O)c1ccc(C=O)[nH]1, C6H6N2O2

Frequencies (harmonic, cm-1): 27, 100, 123, 140, 164, 225, 315, 390, 494, 518, 521, 634, 638, 664, 687, 769, 779, 806, 878, 984, 1007, 1018, 1065, 1091, 1152, 1259, 1309, 1387, 1392, 1467, 1483, 1531, 1592, 1631, 1729, 1753, 2972, 3243, 3258, 3617, 3624, 3757
Zero-point energy: 74.6 kcal/mol
Entropy at 298.15 K (vibrations below 60 cm^-1 counted as 60): 400.2 J/(mol K)
Rotational constants (GHz): 3.066, 0.847, 0.664

16
C6H6N2O2
H -0.085 1.557 -2.709
C -0.143 -1.184 1.078
C 0.079 0.488 -0.369
H -0.761 -2.697 -0.389
O 0.744 2.681 0.127
N 0.182 0.129 0.934
O 0.196 -1.259 3.400
H -0.491 -0.673 -2.156
C 0.395 1.884 -0.727
H 0.458 0.757 1.673
C -0.324 -0.626 -1.093
H -0.392 -2.899 2.374
C -0.113 -1.834 2.376
N 0.285 2.203 -2.039
C -0.464 -1.684 -0.176
H 0.436 3.158 -2.305

NC(=O)c1ccc(Oc2ccccc2)[nH]1, C11H10N2O2

Frequencies (harmonic, cm-1): 18, 38, 52, 92, 154, 160, 220, 296, 297, 331, 390, 418, 435, 501, 506, 534, 555, 588, 616, 634, 658, 687, 701, 754, 764, 764, 800, 837, 842, 860, 909, 981, 981, 1000, 1016, 1026, 1045, 1058, 1095, 1101, 1155, 1171, 1188, 1235, 1256, 1307, 1326, 1356, 1390, 1462, 1475, 1493, 1523, 1536, 1614, 1637, 1643, 1653, 1740, 3186, 3193, 3203, 3209, 3214, 3245, 3271, 3607, 3644, 3740
Zero-point energy: 122.1 kcal/mol
Entropy at 298.15 K (vibrations below 60 cm^-1 counted as 60): 470.6 J/(mol K)
Rotational constants (GHz): 1.548, 0.292, 0.276

25
C11H10N2O2
C -2.055 -3.121 -1.851
O -1.489 0.298 -0.788
C 0.058 -1.585 -0.878
H 0.876 -0.986 -0.505
H 1.222 -3.371 -1.046
C -2.260 -1.784 -1.546
C -0.802 -3.702 -1.674
C -0.489 1.060 -0.281
H 0.417 2.100 -1.975
C 1.197 2.128 2.701
H -2.877 -3.712 -2.229
H 2.408 3.722 2.234
H 1.981 3.201 -0.047
C 0.246 -2.931 -1.188
C 0.378 1.919 -0.916
C 0.780 1.957 1.306
C -1.199 -1.028 -1.062
H -0.645 -4.743 -1.913
H -0.719 0.565 1.773
N -0.244 1.083 1.052
O 0.693 1.462 3.593
H 2.377 3.255 3.890
H -3.224 -1.314 -1.676
C 1.185 2.491 0.099
N 2.184 3.036 2.930